**Bonds broken and formed (computed, isolated molecules, 298.15 K, bond dissociation enthalpies in kJ/mol, ±1.9 kJ/mol)**

O=CC#CCF + CCl -> CC#CCF + O=CCl: ΔH -47.3 kJ/mol
  broken: C-C in O=CC#CCF 480.5, C-Cl in CCl 349.7
  formed: C-C in CC#CCF 530.4, C-Cl in O=CCl 347.1